## Electron affinities of radicals (computed, gas phase, 298.15 K, ±0.5 kcal/mol)

radical,anion,electron affinity (kcal/mol)
C=CC=C(C[NH])C(=O)COC,C=CC=C(C[NH-])C(=O)COC,38.5
C=CC=C(CN)C(=O)[CH]OC,C=CC=C(CN)C(=O)[CH-]OC,43.5
C=CC=C(C[NH])C(=O)c1ccccc1,C=CC=C(C[NH-])C(=O)c1ccccc1,33.3